# Computed proton affinities (gas phase, 298.15 K, from a machine-learned potential, ±0.02 eV)

## C=CCCO[SiH2]C

{"ion_formed": "C=CCC[OH+][SiH2]C", "atom": "O", "proton_affinity_ev": 8.729}

## O=P(O)(O)CC1CO1

{"ion_formed": "OP(O)(=[OH+])CC1CO1", "atom": "O", "proton_affinity_ev": 9.073}

## CC(C)CCCC(N)=O

{"ion_formed": "CC(C)CCCC(N)=[OH+]", "atom": "O", "proton_affinity_ev": 9.200}